Bond lengths and angles, calculated (isolated molecules, atoms numbered as in the SMILES, hydrogens last)

CC(=O)N[C@@H]1[C@@H](S(C)(=O)=O)[C@H](C)CCCN1C#Cc1ccn[nH]1:

bond,length (Å)
C1-C2,1.505
C2=O3,1.219
C2-N4,1.364
N4-C5,1.435
C5-C6,1.536
C6-S7,1.799
S7-C8,1.766
S7=O9,1.433
S7=O10,1.440
C6-C11,1.555
C11-C12,1.527
C11-C13,1.539
C13-C14,1.528
C14-C15,1.519
C15-N16,1.459
N16-C17,1.337
C17#C18,1.213
C18-C19,1.415
C19:C20,1.385
C20:C21,1.404
C21:N22,1.332
N22:N23,1.336
N16-C5,1.463
N23:C19,1.360
C1-H24,1.088
C1-H25,1.086
C1-H26,1.089
N4-H27,1.007
C5-H28,1.090
C6-H29,1.096
C8-H30,1.087
C8-H31,1.088
C8-H32,1.087
C11-H33,1.091
C12-H34,1.090
C12-H35,1.090
C12-H36,1.089
C13-H37,1.094
C13-H38,1.092
C14-H39,1.092
C14-H40,1.092
C15-H41,1.088
C15-H42,1.092
C20-H43,1.075
C21-H44,1.076
N23-H45,1.004

angle,value (degrees)
C1-C2-O3,122.8
C1-C2-N4,115.4
O3-C2-N4,121.7
C2-N4-C5,119.1
N4-C5-C6,112.6
N4-C5-N16,110.7
C6-C5-N16,110.0
C5-C6-S7,113.9
C5-C6-C11,114.8
S7-C6-C11,110.4
C6-S7-C8,104.6
C6-S7-O9,108.2
C6-S7-O10,108.0
C8-S7-O9,108.1

CC(=O)N[C@@H]1[C@H](S(C)(=O)=O)[C@@H](C)CCCN1C#Cc1ccn[nH]1:

bond,length (Å)
C1-C2,1.503
C2=O3,1.217
C2-N4,1.373
N4-C5,1.430
C5-C6,1.529
C6-S7,1.803
S7-C8,1.763
S7=O9,1.446
S7=O10,1.434
C6-C11,1.544
C11-C12,1.530
C11-C13,1.543
C13-C14,1.532
C14-C15,1.527
C15-N16,1.460
N16-C17,1.334
C17#C18,1.213
C18-C19,1.415
C19:C20,1.383
C20:C21,1.406
C21:N22,1.331
N22:N23,1.340
N16-C5,1.475
N23:C19,1.361
C1-H24,1.085
C1-H25,1.088
C1-H26,1.091
N4-H27,1.009
C5-H28,1.090
C6-H29,1.095
C8-H30,1.085
C8-H31,1.086
C8-H32,1.089
C11-H33,1.093
C12-H34,1.089
C12-H35,1.090
C12-H36,1.089
C13-H37,1.091
C13-H38,1.092
C14-H39,1.090
C14-H40,1.090
C15-H41,1.093
C15-H42,1.090
C20-H43,1.074
C21-H44,1.076
N23-H45,1.009

angle,value (degrees)
C1-C2-O3,123.7
C1-C2-N4,114.9
O3-C2-N4,121.4
C2-N4-C5,117.6
N4-C5-C6,112.3
N4-C5-N16,113.6
C6-C5-N16,110.3
C5-C6-S7,115.7
C5-C6-C11,113.2
S7-C6-C11,112.5
C6-S7-C8,109.4
C6-S7-O9,108.1
C6-S7-O10,105.7
C8-S7-O9,107.2